## Tautomeric equilibria, computed (gas phase, 298.15 K, machine-learned potential, ±0.03 eV)

tautomer A: tautomer B; ΔH (A to B) (eV); ΔG (A to B) (eV)
- C=CCNS(=O)(=O)c1cccc(NC(=C)O)c1: C=CCNS(=O)(=O)c1cccc(NC(C)=O)c1; -1.044; -1.067
- C=CCNS(=O)(=O)c1cccc(N=C(C)O)c1: C=CCNS(=O)(=O)c1cccc(NC(C)=O)c1; -0.425; -0.458
- C=CCNS(=O)(=O)C1=CC=CC(=S)C1: C=CCNS(=O)(=O)c1cccc(S)c1; -1.047; -1.047